## Vibrations, calculated (gas phase, harmonic)

### O=C(O)CSSCO, C3H6O3S2

Frequencies (harmonic, cm-1): 32, 56, 95, 166, 199, 230, 262, 388, 417, 526, 558, 628, 660, 671, 698, 798, 892, 908, 924, 1106, 1133, 1223, 1230, 1254, 1322, 1395, 1460, 1465, 1475, 1792, 3039, 3091, 3120, 3165, 3678, 3758
Zero-point energy: 62.6 kcal/mol
Entropy at 298.15 K (vibrations below 60 cm^-1 counted as 60): 404.3 J/(mol K)
Rotational constants (GHz): 2.087, 1.067, 0.765

### O=C(O)CSSCOc1ccccc1, C9H10O3S2

Frequencies (harmonic, cm-1): 30, 33, 55, 77, 94, 118, 141, 194, 246, 257, 260, 330, 416, 420, 433, 502, 516, 533, 582, 592, 621, 663, 705, 765, 779, 782, 833, 838, 875, 906, 911, 964, 983, 1002, 1014, 1044, 1068, 1107, 1162, 1172, 1196, 1232, 1247, 1262, 1267, 1327, 1350, 1362, 1391, 1431, 1476, 1492, 1533, 1637, 1651, 1810, 3019, 3057, 3093, 3151, 3186, 3193, 3208, 3214, 3218, 3752
Zero-point energy: 112.6 kcal/mol
Entropy at 298.15 K (vibrations below 60 cm^-1 counted as 60): 498.0 J/(mol K)
Rotational constants (GHz): 0.961, 0.370, 0.301

### O=CCSSCC(=O)O, C4H6O3S2

Frequencies (harmonic, cm-1): 50, 67, 107, 114, 146, 179, 233, 258, 320, 417, 470, 515, 543, 582, 672, 675, 798, 857, 890, 925, 983, 1058, 1128, 1193, 1233, 1246, 1252, 1400, 1419, 1437, 1454, 1765, 1803, 2990, 3051, 3082, 3143, 3167, 3749
Zero-point energy: 64.9 kcal/mol
Entropy at 298.15 K (vibrations below 60 cm^-1 counted as 60): 423.9 J/(mol K)
Rotational constants (GHz): 1.380, 1.203, 0.807